## Calculated electron affinities of radicals (gas phase, 298.15 K, from a machine-learned potential, ±0.5 kcal/mol)

radical,anion,electron affinity (kcal/mol)
COC(C)=N[CH]C#N,COC(C)=N[CH-]C#N,34.4
NC(=O)CN[CH]C(=O)O,NC(=O)CN[CH-]C(=O)O,35.4
NC(=O)[CH]NCC(=O)O,NC(=O)[CH-]NCC(=O)O,35.7
CCC1C[C](S)C(=O)O1,CCC1C[C-](S)C(=O)O1,41.1
O=C(O)[CH]n1cccc1,O=C(O)[CH-]n1cccc1,42.1
[O]N=Cc1cnsc1,[O-]N=Cc1cnsc1,49.0
C=CN1CCC([O])CC1,C=CN1CCC([O-])CC1,51.0
[CH2]C(=O)C1CC1=O,[CH2-]C(=O)C1CC1=O,51.9
CCC1CC([S])C(=O)O1,CCC1CC([S-])C(=O)O1,62.2
[C]#CC1CC1OCC,[C-]#CC1CC1OCC,66.3
N#C[CH]BC1CO1,N#C[CH-]BC1CO1,73.2
[O]C(=O)Cn1cccc1,O=C([O-])Cn1cccc1,88.9
[NH]C(=O)CNCC(=O)O,[NH-]C(=O)CNCC(=O)O,89.4